**Bond strengths of COc1cc(OC(C)=O)cc(C(C)(C)C)c1 (computed, isolated molecules, 298.15 K, ±3 kJ/mol)**

bond: radicals formed, bond dissociation enthalpy (kJ/mol)
- C-H: COc1[c]c(OC(C)=O)cc(C(C)(C)C)c1 + [H] (hydrogen atom), 473.6
- C-H: COc1cc(OC(C)=O)[c]c(C(C)(C)C)c1 + [H] (hydrogen atom), 472.7
- C-H: COc1[c]c(C(C)(C)C)cc(OC(C)=O)c1 + [H] (hydrogen atom), 469.1
- C-H: [CH2]C(C)(C)c1cc(OC)cc(OC(C)=O)c1 + [H] (hydrogen atom), 427.7
- C-O: C[O] (methoxy radical) + CC(=O)Oc1c[c]cc(C(C)(C)C)c1, 426.8
- C-O: COc1c[c]cc(C(C)(C)C)c1 + CC([O])=O, 417.7
- C-C: COc1c[c]cc(OC(C)=O)c1 + C[C](C)C (tert-butyl radical), 414.3
- C-H: [CH2]C(=O)Oc1cc(OC)cc(C(C)(C)C)c1 + [H] (hydrogen atom), 411.9
- C-H: [CH2]Oc1cc(OC(C)=O)cc(C(C)(C)C)c1 + [H] (hydrogen atom), 408.7
- C-C: COc1cc(O[C]=O)cc(C(C)(C)C)c1 + [CH3] (methyl radical), 388.2
- C-C: COc1cc(OC(C)=O)cc([C](C)C)c1 + [CH3] (methyl radical), 319.4
- C-O: COc1cc([O])cc(C(C)(C)C)c1 + C[C]=O (acetyl radical), 311.1
- C-O: [CH3] (methyl radical) + CC(=O)Oc1cc([O])cc(C(C)(C)C)c1, 270.3